**Reaction enthalpies from bond strengths (computed, gas phase, 298.15 K, bond dissociation enthalpies in kJ/mol, ±3 kJ/mol)**

CNC(=O)c1cccc(NC(C)=O)c1 + hydrogen chloride (Cl) -> CC(=O)Nc1cccc(Cl)c1 + CNC=O
Broken: C-C in CNC(=O)c1cccc(NC(C)=O)c1 426.4, Cl-H in hydrogen chloride (Cl) 431.1
Formed: C-Cl in CC(=O)Nc1cccc(Cl)c1 404.7, C-H in CNC=O 394.3
ΔH = 857.5 - 799.0 = 58.5 kJ/mol